Bonds broken and formed, computed (gas phase, 298.15 K, bond dissociation enthalpies in kJ/mol, ±2 kJ/mol)

NS(=O)(=O)c1nn[nH]n1 + CCl (chloromethane) → CS(=O)(=O)c1nn[nH]n1 + NCl: ΔH 120 kJ/mol
  broken: S-N in NS(=O)(=O)c1nn[nH]n1 344, C-Cl in CCl (chloromethane) 350
  formed: S-C in CS(=O)(=O)c1nn[nH]n1 318, N-Cl in NCl 256